Electron affinities of radicals, computed (isolated molecules, 298.15 K, from a machine-learned potential, ±0.6 kcal/mol):

{"radical": "CNc1nc(N[NH])n(C(C)(CN)CC(=O)O)n1", "anion": "CNc1nc(N[NH-])n(C(C)(CN)CC(=O)O)n1", "electron_affinity_kcal_per_mol": 26.5}
{"radical": "CNc1nc([NH])n[nH]1", "anion": "CNc1nc([NH-])n[nH]1", "electron_affinity_kcal_per_mol": 33.6}
{"radical": "CNC1=NC(N)=N[N]1", "anion": "CNc1nc(N)n[n-]1", "electron_affinity_kcal_per_mol": 45.9}
{"radical": "C[N]c1nc(NN)n(C(C)(CN)CC(=O)O)n1", "anion": "C[N-]c1nc(NN)n(C(C)(CN)CC(=O)O)n1", "electron_affinity_kcal_per_mol": 49.9}
{"radical": "CNc1nc([N]N)n(C(C)(CN)CC(=O)O)n1", "anion": "CNc1nc([N-]N)n(C(C)(CN)CC(=O)O)n1", "electron_affinity_kcal_per_mol": 51.0}
{"radical": "C[N]c1n[nH]c2ncc(S(=O)(=O)Nc3ccccc3F)cc12", "anion": "C[N-]c1n[nH]c2ncc(S(=O)(=O)Nc3ccccc3F)cc12", "electron_affinity_kcal_per_mol": 53.1}
{"radical": "CNc1nc(NN)n(C(C)([CH]C(=O)O)CN)n1", "anion": "CNc1nc(NN)n(C(C)([CH-]C(=O)O)CN)n1", "electron_affinity_kcal_per_mol": 63.6}
{"radical": "C[N]c1ncc(Cl)nn1", "anion": "C[N-]c1ncc(Cl)nn1", "electron_affinity_kcal_per_mol": 65.2}
{"radical": "CNC1=N[N]c2ncc(S(=O)(=O)Nc3ccccc3F)cc21", "anion": "CNc1n[n-]c2ncc(S(=O)(=O)Nc3ccccc3F)cc12", "electron_affinity_kcal_per_mol": 68.9}
{"radical": "CNc1nc(NN)n(C(C)(CN)CC([O])=O)n1", "anion": "CNc1nc(NN)n(C(C)(CN)CC(=O)[O-])n1", "electron_affinity_kcal_per_mol": 94.2}